**Electron affinities of radicals, calculated (gas phase, 298.15 K, machine-learned potential, ±0.02 eV)**

{"radical": "COC(=O)[C](O)C(=O)OCC#N", "anion": "COC(=O)[C-](O)C(=O)OCC#N", "electron_affinity_ev": 2.635}
{"radical": "COC(=O)C([O])C(=O)OCC#N", "anion": "COC(=O)C([O-])C(=O)OCC#N", "electron_affinity_ev": 3.279}
{"radical": "COC(=O)C(O)C(=O)O[CH]C#N", "anion": "COC(=O)C(O)C(=O)O[CH-]C#N", "electron_affinity_ev": 2.137}
{"radical": "COC(=O)[C](O)C(=O)OCC1CC1", "anion": "COC(=O)[C-](O)C(=O)OCC1CC1", "electron_affinity_ev": 2.065}
{"radical": "COC(=O)C([O])C(=O)OCC1CC1", "anion": "COC(=O)C([O-])C(=O)OCC1CC1", "electron_affinity_ev": 2.736}
{"radical": "COC(=O)[C](O)C(=O)OCCl", "anion": "COC(=O)[C-](O)C(=O)OCCl", "electron_affinity_ev": 2.444}
{"radical": "COC(=O)C([O])C(=O)OCCl", "anion": "COC(=O)C([O-])C(=O)OCCl", "electron_affinity_ev": 3.036}
{"radical": "COC(=O)[C](O)C(=O)OCF", "anion": "COC(=O)[C-](O)C(=O)OCF", "electron_affinity_ev": 2.351}
{"radical": "COC(=O)C([O])C(=O)OCF", "anion": "COC(=O)C([O-])C(=O)OCF", "electron_affinity_ev": 2.957}